Calculated enthalpies of isomers (isolated molecules, 298.15 K, ±0.018 eV)

**C10H16N6O4S**

isomer: ΔH relative to the lowest isomer listed (eV)
O=Cn1nnc(S(=O)(=O)N[C@@]23CCO[C@H]2CCCNC3)n1: 0.058
O=Cn1nnc(S(=O)(=O)N[C@@]23CCO[C@@H]2CCCNC3)n1: 0.000

**C7H6O5**

CC(=O)Oc1cocc1C(=O)O: 0.361
CC(=O)c1c(C(=O)O)coc1O: 0.000
COC(=O)c1ccc(C(=O)O)o1: 0.301
CC(=O)Oc1ccc(C(=O)O)o1: 0.252
COC(=O)c1occc1C(=O)O: 0.235